# Proton affinities (computed, isolated molecules, 298.15 K, from a machine-learned potential, ±0.5 kcal/mol)

## CSCNCS

| ion formed | atom | proton affinity (kcal/mol) |
| --- | --- | --- |
| CSC[NH2+]CS | N | 216.5 |

## NC(=O)CNc1cccc(N)c1

| ion formed | atom | proton affinity (kcal/mol) |
| --- | --- | --- |
| NC(=O)C[NH2+]c1cccc(N)c1 | N | 224.0 |
| NC(=[OH+])CNc1cccc(N)c1 | O | 216.7 |
| NC(=O)CNc1cccc([NH3+])c1 | N | 215.5 |

## O=C(O)CCC(=O)c1ccc(C(F)(F)F)cc1

| ion formed | atom | proton affinity (kcal/mol) |
| --- | --- | --- |
| O=C(O)CCC(=[OH+])c1ccc(C(F)(F)F)cc1 | O | 204.1 |

## COC(=O)N1CCOC(Cl)C1

| ion formed | atom | proton affinity (kcal/mol) |
| --- | --- | --- |
| COC(=[OH+])N1CCOC(Cl)C1 | O | 208.2 |
| COC(=O)N1CC[OH+]C(Cl)C1 | O | 185.1 |
| C[OH+]C(=O)N1CCOC(Cl)C1 | O | 179.3 |

## CCc1c[nH]c2cc(C=O)ccc12

| ion formed | atom | proton affinity (kcal/mol) |
| --- | --- | --- |
| CCc1c[nH]c2cc(C=[OH+])ccc12 | O | 214.6 |